Reaction thermochemistry (computed, gas phase, 298.15 K, ±3 kJ/mol):

reaction	type	heat of reaction (kJ/mol)
CC(C)CCCCCBr + C → CCC + CCCCCCBr	exchange of groups with methane	17
CC(C)CCCCCBr + ClCl → CC(C)CC(Cl)CCCBr + Cl	chlorination of a saturated carbon	-135
CC(C)CCCCCC#N + O → CC(C)CCCCCC(N)=O	addition of water to the C≡N bond	-69
CC(C)CCCCCC#N + ClCl → CC(C)(Cl)CCCCCC#N + Cl	chlorination of a saturated carbon	-142
CC(C)CCCCCC(C)C + ClCl → CC(C)CCC(Cl)CCC(C)C + Cl	chlorination of a saturated carbon	-134
CC(C)CCCCCC(C)C + ClCl → CC(C)CCCCCC(C)CCl + Cl	chlorination of a saturated carbon	-121